# Bond lengths and angles (computed, isolated molecules, atoms numbered as in the SMILES, hydrogens last)

## CC(=O)C[C@@H](O)[C@@H](O)S

| bond | length (Å) |
| --- | --- |
| C1-C2 | 1.503 |
| C2=O3 | 1.216 |
| C2-C4 | 1.512 |
| C4-C5 | 1.516 |
| C5-O6 | 1.418 |
| C5-C7 | 1.524 |
| C7-O8 | 1.400 |
| C7-S9 | 1.826 |

| angle | value (degrees) |
| --- | --- |
| C1-C2-O3 | 121.7 |
| C1-C2-C4 | 116.7 |
| O3-C2-C4 | 121.6 |
| C2-C4-C5 | 112.4 |
| C4-C5-O6 | 111.8 |
| C4-C5-C7 | 114.2 |
| O6-C5-C7 | 106.1 |
| C5-C7-O8 | 109.6 |
| C5-C7-S9 | 112.7 |
| O8-C7-S9 | 113.3 |

## CC(=O)C[C@@H](O)[C@H](O)S

| bond | length (Å) |
| --- | --- |
| C1-C2 | 1.503 |
| C2=O3 | 1.216 |
| C2-C4 | 1.511 |
| C4-C5 | 1.521 |
| C5-O6 | 1.417 |
| C5-C7 | 1.525 |
| C7-O8 | 1.403 |
| C7-S9 | 1.822 |

| angle | value (degrees) |
| --- | --- |
| C1-C2-O3 | 121.5 |
| C1-C2-C4 | 116.7 |
| O3-C2-C4 | 121.8 |
| C2-C4-C5 | 113.2 |
| C4-C5-O6 | 111.1 |
| C4-C5-C7 | 110.8 |
| O6-C5-C7 | 105.8 |
| C5-C7-O8 | 110.6 |
| C5-C7-S9 | 111.0 |
| O8-C7-S9 | 113.7 |

## O=C1C[C@@H]1c1ccc(Cl)cc1

| bond | length (Å) |
| --- | --- |
| O1=C2 | 1.196 |
| C2-C3 | 1.466 |
| C3-C4 | 1.576 |
| C4-C5 | 1.491 |
| C5:C6 | 1.395 |
| C6:C7 | 1.388 |
| C7:C8 | 1.390 |
| C8-Cl9 | 1.731 |
| C8:C10 | 1.387 |
| C10:C11 | 1.391 |
| C4-C2 | 1.467 |
| C11:C5 | 1.393 |

| angle | value (degrees) |
| --- | --- |
| O1-C2-C3 | 147.8 |
| O1-C2-C4 | 147.1 |
| C3-C2-C4 | 65.0 |
| C2-C3-C4 | 57.5 |
| C3-C4-C5 | 119.7 |
| C3-C4-C2 | 57.5 |
| C5-C4-C2 | 119.9 |
| C4-C5-C6 | 120.5 |
| C4-C5-C11 | 120.4 |
| C6-C5-C11 | 119.1 |
| C5-C6-C7 | 120.8 |
| C6-C7-C8 | 119.1 |
| C7-C8-Cl9 | 119.3 |
| C7-C8-C10 | 121.2 |